Conformers (calculated, gas phase, atoms numbered as in the SMILES, hydrogens last, machine-learned potential, ±0.1 kcal/mol)

Oc1nc(-c2ccccc2)cs1

conformer,shape,energy above the lowest (kcal/mol)
1,H13-O1-C2-N3 1°; N3-C4-C5-C6 18°,0.00
2,H13-O1-C2-N3 180°; N3-C4-C5-C6 167°,3.73

C[Si](C)(C)[C@@H](O)/C=C\CF

conformer,shape,energy above the lowest (kcal/mol)
1,C1-Si2-C5-O6 -65°; Si2-C5-O6-H21 -180°; Si2-C5-C7-C8 97°; C7-C8-C9-F10 134°,0.00
2,C1-Si2-C5-O6 -57°; Si2-C5-O6-H21 -173°; Si2-C5-C7-C8 -92°; C7-C8-C9-F10 137°,0.62
3,C1-Si2-C5-O6 180°; Si2-C5-O6-H21 -174°; Si2-C5-C7-C8 93°; C7-C8-C9-F10 6°,1.24
4,C1-Si2-C5-O6 -66°; Si2-C5-O6-H21 -55°; Si2-C5-C7-C8 93°; C7-C8-C9-F10 134°,1.55